Isomers (calculated, isolated molecules, 298.15 K):

C7H13NO3S (±0.2 kcal/mol):

{"isomer": "C=C[C@H](CO)N/C=C/S(C)(=O)=O", "enthalpy_above_the_lowest_of_these_kcal_per_mol": 0.4}
{"isomer": "C=C[C@H](CO)N/C=C\\S(C)(=O)=O", "enthalpy_above_the_lowest_of_these_kcal_per_mol": 0.0}

C15H14FN (±0.3 kcal/mol):

{"isomer": "Cc1ccc([C@H]2N[C@@H]2c2ccc(F)cc2)cc1", "enthalpy_above_the_lowest_of_these_kcal_per_mol": 0.0}
{"isomer": "Cc1ccc([C@H]2N[C@H]2c2ccc(F)cc2)cc1", "enthalpy_above_the_lowest_of_these_kcal_per_mol": 2.3}

C9H10 (±0.19 kcal/mol):

{"isomer": "C#CC/C=C/C(=C)C=C", "enthalpy_above_the_lowest_of_these_kcal_per_mol": 0.0}
{"isomer": "C#CC/C=C\\C(=C)C=C", "enthalpy_above_the_lowest_of_these_kcal_per_mol": 1.1}

C7H9NOS (±0.2 kcal/mol):

{"isomer": "CO/C=C(/C)c1cncs1", "enthalpy_above_the_lowest_of_these_kcal_per_mol": 0.3}
{"isomer": "CO/C=C(\\C)c1cncs1", "enthalpy_above_the_lowest_of_these_kcal_per_mol": 0.0}

C12H12F2O (±0.2 kcal/mol):

{"isomer": "Cc1ccc(/C=C\\[C@H](C=O)C(F)F)cc1", "enthalpy_above_the_lowest_of_these_kcal_per_mol": 1.6}
{"isomer": "Cc1ccc(/C=C/[C@H](C=O)C(F)F)cc1", "enthalpy_above_the_lowest_of_these_kcal_per_mol": 0.0}

C16H18N2O (±0.8 kcal/mol):

{"isomer": "O=C(N[C@H]1CCCNC1)c1ccc2ccccc2c1", "enthalpy_above_the_lowest_of_these_kcal_per_mol": 0.0}
{"isomer": "ON(CC[C@H]1CCc2ccccc21)c1ccccn1", "enthalpy_above_the_lowest_of_these_kcal_per_mol": 47.3}

C13H23N (±0.2 kcal/mol):

{"isomer": "C1CC[C@H]2CC[C@H]3CCNC[C@@]23CC1", "enthalpy_above_the_lowest_of_these_kcal_per_mol": 1.3}
{"isomer": "C1CC[C@H]2CC[C@@H]3CCNC[C@]23CC1", "enthalpy_above_the_lowest_of_these_kcal_per_mol": 0.0}
{"isomer": "C1CC[C@H]2CC[C@H]3CCNC[C@]23CC1", "enthalpy_above_the_lowest_of_these_kcal_per_mol": 4.6}
{"isomer": "C1CC[C@H]2CC[C@@H]3CCNC[C@@]23CC1", "enthalpy_above_the_lowest_of_these_kcal_per_mol": 11.4}

C14H19F3N4OS2 (±1 kcal/mol):

{"isomer": "C[C@H]([C@H]1C[C@@H]1C(=O)Nc1cnns1)N1CCC[C@@](S)(C(F)(F)F)C1", "enthalpy_above_the_lowest_of_these_kcal_per_mol": 16.4}
{"isomer": "CC(C)[C@]1(SCc2nncc(S)c2NC=O)C[C@@H](C(F)(F)F)CN1", "enthalpy_above_the_lowest_of_these_kcal_per_mol": 0.0}